Calculated conformers (gas phase, atoms numbered as in the SMILES, hydrogens last, ±0.004 eV)

**CC(=O)C[C@H](O)CC(C)C**

{"conformer": "1", "shape": "C1-C2-C4-C5 -173°; C2-C4-C5-O6 -61°; C4-C5-O6-H17 62°; C4-C5-C7-C8 178°; C5-C7-C8-C9 59°; hydrogen bond O6-H···O3 2.08 Å", "delta_e_ev": 0.000}
{"conformer": "2", "shape": "C1-C2-C4-C5 -176°; C2-C4-C5-O6 -60°; C4-C5-O6-H17 63°; C4-C5-C7-C8 -162°; C5-C7-C8-C9 170°; hydrogen bond O6-H···O3 2.07 Å", "delta_e_ev": 0.064}
{"conformer": "3", "shape": "C1-C2-C4-C5 -168°; C2-C4-C5-O6 -61°; C4-C5-O6-H17 60°; C4-C5-C7-C8 -178°; C5-C7-C8-C9 -80°; hydrogen bond O6-H···O3 2.04 Å", "delta_e_ev": 0.082}
{"conformer": "4", "shape": "C1-C2-C4-C5 -172°; C2-C4-C5-O6 -63°; C4-C5-O6-H17 64°; C4-C5-C7-C8 50°; C5-C7-C8-C9 63°; hydrogen bond O6-H···O3 2.10 Å", "delta_e_ev": 0.086}
{"conformer": "5", "shape": "C1-C2-C4-C5 107°; C2-C4-C5-O6 -62°; C4-C5-O6-H17 175°; C4-C5-C7-C8 -61°; C5-C7-C8-C9 -179°", "delta_e_ev": 0.134}

**CC(=O)C[C@H](O)CC1CC1**

{"conformer": "1", "shape": "C1-C2-C4-C5 -173°; C2-C4-C5-O6 -61°; C4-C5-O6-H17 63°; C4-C5-C7-C8 -176°; C5-C7-C8-C9 154°; hydrogen bond O6-H···O3 2.08 Å", "delta_e_ev": 0.000}
{"conformer": "2", "shape": "C1-C2-C4-C5 -175°; C2-C4-C5-O6 -60°; C4-C5-O6-H17 62°; C4-C5-C7-C8 -64°; C5-C7-C8-C9 -148°; hydrogen bond O6-H···O3 2.08 Å", "delta_e_ev": 0.017}
{"conformer": "3", "shape": "C1-C2-C4-C5 164°; C2-C4-C5-O6 63°; C4-C5-O6-H17 -60°; C4-C5-C7-C8 -57°; C5-C7-C8-C9 92°; hydrogen bond O6-H···O3 2.09 Å", "delta_e_ev": 0.033}
{"conformer": "4", "shape": "C1-C2-C4-C5 -174°; C2-C4-C5-O6 -61°; C4-C5-O6-H17 63°; C4-C5-C7-C8 -173°; C5-C7-C8-C9 -155°; hydrogen bond O6-H···O3 2.09 Å", "delta_e_ev": 0.038}
{"conformer": "5", "shape": "C1-C2-C4-C5 -172°; C2-C4-C5-O6 -63°; C4-C5-O6-H17 63°; C4-C5-C7-C8 55°; C5-C7-C8-C9 79°; hydrogen bond O6-H···O3 2.10 Å", "delta_e_ev": 0.055}